**Tautomers, calculated (gas phase, 298.15 K, ±1.4 kJ/mol)**

tautomer A: tautomer B | ΔH (A to B) (kJ/mol) | ΔG (A to B) (kJ/mol) | B at equilibrium (%)
- CC(=O)C(F)(F)F: C=C(O)C(F)(F)F | 38 | 41 | <1